**Calculated effects of one substituent (isolated molecules, 298.15 K, ±0.5 kcal/mol)**

Bond dissociation enthalpy

substituent: molecule | product | bond dissociation enthalpy (kcal/mol)
acetyl: CC(=O)CC#CCN | [CH2]C(C)=O + [C]#CCN | 117.3
methylsulfonyl: CS(=O)(=O)CC#CCN | [CH2]S(C)(=O)=O + [C]#CCN | 125.5
mercapto: NCC#CCS | [C]#CCN + [CH2]S | 116.0
vinyl: C=CCC#CCN | [CH2]C=C + [C]#CCN | 109.2
chloro: NCC#CCCl | [C]#CCN + [CH2]Cl | 119.5
acetoxy: CC(=O)OCC#CCN | [CH2]OC(C)=O + [C]#CCN | 120.7
ethynyl: C#CCC#CCN | C#C[CH2] + [C]#CCN | 110.0
nitro: NCC#CC[N+](=O)[O-] | [C]#CCN + [CH2][N+](=O)[O-] | 120.0
methoxycarbonyl: COC(=O)CC#CCN | [CH2]C(=O)OC + [C]#CCN | 118.2
cyano: N#CCC#CCN | [CH2]C#N + [C]#CCN | 113.5
cyclopropyl: NCC#CCC1CC1 | [C]#CCN + [CH2]C1CC1 | 121.1
dimethylamino: CN(C)CC#CCN | [CH2]N(C)C + [C]#CCN | 115.2
carboxy: NCC#CCC(=O)O | [C]#CCN + [CH2]C(=O)O | 118.1
trifluoromethyl: NCC#CCC(F)(F)F | [C]#CCN + [CH2]C(F)(F)F | 125.1
bromo: NCC#CCBr | [C]#CCN + [CH2]Br | 121.4
ethyl: CCCC#CCN | [CH2]CC + [C]#CCN | 124.1
hydroxy: NCC#CCO | [C]#CCN + [CH2]O | 118.8
carbamoyl: NCC#CCC(N)=O | [C]#CCN + [CH2]C(N)=O | 121.2
H: CC#CCN | [CH3] + [C]#CCN | 124.9
tert-butyl: CC(C)(C)CC#CCN | [CH2]C(C)(C)C + [C]#CCN | 125.6
methoxy: COCC#CCN | [CH2]OC + [C]#CCN | 118.7
fluoro: NCC#CCF | [C]#CCN + [CH2]F | 122.5
formyl: NCC#CCC=O | [C]#CCN + [CH2]C=O | 115.8
aminomethyl: NCC#CCCN | [C]#CCN + [CH2]CN | 125.0
benzyl: NCC#CCCc1ccccc1 | [C]#CCN + [CH2]Cc1ccccc1 | 124.9
phenyl: NCC#CCc1ccccc1 | [C]#CCN + [CH2]c1ccccc1 | 110.7
methyl: CCC#CCN | [CH2]C + [C]#CCN | 123.4
amino: NCC#CCN | [CH2]N + [C]#CCN | 115.9
acetamido: CC(=O)NCC#CCN | [CH2]NC(C)=O + [C]#CCN | 115.7
methylthio: CSCC#CCN | [CH2]SC + [C]#CCN | 115.5
hydroxymethyl: NCC#CCCO | [C]#CCN + [CH2]CO | 125.3
isopropyl: CC(C)CC#CCN | [CH2]C(C)C + [C]#CCN | 124.7

Proton affinity

substituent: molecule | product | proton affinity (kcal/mol)
carbamoyl: NC(=O)OC(=O)CC(=O)O | NC(=O)OC(=O)CC(O)=[OH+] | 202.3
chloromethyl: O=C(O)CC(=O)OCCl | O=C(CC(O)=[OH+])OCCl | 199.6
acetoxy: CC(=O)OOC(=O)CC(=O)O | CC(=O)OOC(=O)CC(O)=[OH+] | 202.5
bromo: O=C(O)CC(=O)OBr | O=C(CC(O)=[OH+])OBr | 197.8
chloro: O=C(O)CC(=O)OCl | O=C(CC(O)=[OH+])OCl | 194.8
4-nitrophenyl: O=C(O)CC(=O)Oc1ccc([N+](=O)[O-])cc1 | O=C(CC(O)=[OH+])Oc1ccc([N+](=O)[O-])cc1 | 197.7
difluoromethyl: O=C(O)CC(=O)OC(F)F | O=C(CC(O)=[OH+])OC(F)F | 194.2
4-cyanophenyl: N#Cc1ccc(OC(=O)CC(=O)O)cc1 | N#Cc1ccc(OC(=O)CC(O)=[OH+])cc1 | 198.5
hydroxy: O=C(O)CC(=O)OO | O=C(CC(O)=[OH+])OO | 194.5
methoxycarbonyl: COC(=O)OC(=O)CC(=O)O | COC(=O)OC(=O)CC(O)=[OH+] | 200.7
formyl: O=COC(=O)CC(=O)O | O=COC(=O)CC(O)=[OH+] | 193.7
dihydroxyboryl: O=C(O)CC(=O)OB(O)O | O=C(CC(O)=[OH+])OB(O)O | 193.0
ethynyl: C#COC(=O)CC(=O)O | C#COC(=O)CC(O)=[OH+] | 194.4
silyl: O=C(O)CC(=O)O[SiH3] | O=C(CC(O)=[OH+])O[SiH3] | 198.0
methylsulfonyl: CS(=O)(=O)OC(=O)CC(=O)O | CS(=O)(=O)OC(=O)CC(O)=[OH+] | 196.5
mercapto: O=C(O)CC(=O)OS | O=C(CC(O)=[OH+])OS | 198.7
carboxymethyl: O=C(O)COC(=O)CC(=O)O | O=C(O)COC(=O)CC(O)=[OH+] | 206.0
fluoromethyl: O=C(O)CC(=O)OCF | O=C(CC(O)=[OH+])OCF | 198.9
fluoro: O=C(O)CC(=O)OF | O=C(CC(O)=[OH+])OF | 189.5
propynyl: CC#COC(=O)CC(=O)O | CC#COC(=O)CC(O)=[OH+] | 198.2
H: O=C(O)CC(=O)O | O=C(O)CC(O)=[OH+] | 199.2
2-furyl: O=C(O)CC(=O)Oc1ccco1 | O=C(CC(O)=[OH+])Oc1ccco1 | 200.7
trifluoromethoxy: O=C(O)CC(=O)OOC(F)(F)F | O=C(CC(O)=[OH+])OOC(F)(F)F | 191.7
cyano: N#COC(=O)CC(=O)O | N#COC(=O)CC(O)=[OH+] | 183.9
carboxy: O=C(O)CC(=O)OC(=O)O | O=C(O)OC(=O)CC(O)=[OH+] | 194.7
cyanomethyl: N#CCOC(=O)CC(=O)O | N#CCOC(=O)CC(O)=[OH+] | 196.2
trifluoromethyl: O=C(O)CC(=O)OC(F)(F)F | O=C(CC(O)=[OH+])OC(F)(F)F | 192.3
methoxy: COOC(=O)CC(=O)O | COOC(=O)CC(O)=[OH+] | 200.5

benzyl: CN(CCc1ccccc1)C(=O)CCO | CN(CCc1ccccc1)C(=[OH+])CCO | 226.5
phenyl: CN(Cc1ccccc1)C(=O)CCO | CN(Cc1ccccc1)C(=[OH+])CCO | 226.0
ethynyl: C#CCN(C)C(=O)CCO | C#CCN(C)C(=[OH+])CCO | 222.9
trifluoromethyl: CN(CC(F)(F)F)C(=O)CCO | CN(CC(F)(F)F)C(=[OH+])CCO | 217.5
acetyl: CC(=O)CN(C)C(=O)CCO | CC(=O)CN(C)C(=[OH+])CCO | 224.8
cyclopropyl: CN(CC1CC1)C(=O)CCO | CN(CC1CC1)C(=[OH+])CCO | 225.9
chloro: CN(CCl)C(=O)CCO | CN(CCl)C(=[OH+])CCO | 217.1
formyl: CN(CC=O)C(=O)CCO | CN(CC=O)C(=[OH+])CCO | 222.1
carboxy: CN(CC(=O)O)C(=O)CCO | CN(CC(=O)O)C(=[OH+])CCO | 222.0
acetoxy: CC(=O)OCN(C)C(=O)CCO | CC(=O)OCN(C)C(=[OH+])CCO | 221.4
tert-butyl: CN(CC(C)(C)C)C(=O)CCO | CN(CC(C)(C)C)C(=[OH+])CCO | 226.8
carbamoyl: CN(CC(N)=O)C(=O)CCO | CN(CC(N)=O)C(=[OH+])CCO | 224.8
isopropyl: CC(C)CN(C)C(=O)CCO | CC(C)CN(C)C(=[OH+])CCO | 226.2
fluoro: CN(CF)C(=O)CCO | CN(CF)C(=[OH+])CCO | 216.4
mercapto: CN(CS)C(=O)CCO | CN(CS)C(=[OH+])CCO | 219.8
amino: CN(CN)C(=O)CCO | CN(CN)C(=[OH+])CCO | 225.0
aminomethyl: CN(CCN)C(=O)CCO | CN(CCN)C(=[OH+])CCO | 231.9
nitro: CN(C[N+](=O)[O-])C(=O)CCO | CN(C[N+](=O)[O-])C(=[OH+])CCO | 212.3
vinyl: C=CCN(C)C(=O)CCO | C=CCN(C)C(=[OH+])CCO | 225.8
methylsulfonyl: CN(CS(C)(=O)=O)C(=O)CCO | CN(CS(C)(=O)=O)C(=[OH+])CCO | 218.7
bromo: CN(CBr)C(=O)CCO | CN(CBr)C(=[OH+])CCO | 217.1
acetamido: CC(=O)NCN(C)C(=O)CCO | CC(=O)NCN(C)C(=[OH+])CCO | 226.3
methoxy: COCN(C)C(=O)CCO | COCN(C)C(=[OH+])CCO | 222.8
hydroxymethyl: CN(CCO)C(=O)CCO | CN(CCO)C(=[OH+])CCO | 227.3
ethyl: CCCN(C)C(=O)CCO | CCCN(C)C(=[OH+])CCO | 226.3
hydroxy: CN(CO)C(=O)CCO | CN(CO)C(=[OH+])CCO | 220.4
chloromethyl: CN(CCCl)C(=O)CCO | CN(CCCl)C(=[OH+])CCO | 222.5
cyano: CN(CC#N)C(=O)CCO | CN(CC#N)C(=[OH+])CCO | 206.2
H: CN(C)C(=O)CCO | CN(C)C(=[OH+])CCO | 224.2
methyl: CCN(C)C(=O)CCO | CCN(C)C(=[OH+])CCO | 225.8
methoxycarbonyl: COC(=O)CN(C)C(=O)CCO | COC(=O)CN(C)C(=[OH+])CCO | 224.4